Geometry (calculated, gas phase, Å, at the energy minimum)

20
C7H10FNS
H -0.30 -1.53 -1.81
F 1.48 -0.73 -2.26
H -1.21 1.32 2.10
H 1.67 -2.34 -0.44
C 0.50 0.06 2.05
C -0.43 1.07 1.38
H 0.18 -2.04 0.44
H 0.70 1.18 -0.95
C -1.10 0.60 0.09
H -1.88 1.32 -0.16
H -1.61 -0.36 0.24
C -0.82 0.94 -2.34
N -1.39 1.27 -3.29
C 0.99 -1.56 -0.11
C 0.45 -0.88 -1.35
H -0.05 -0.82 2.37
C -0.14 0.51 -1.12
H 0.95 0.51 2.93
H 0.12 1.98 1.18
S 1.90 -0.51 1.05
SMILES: N#C[C@H]1CCCSC[C@@H]1F